# Computed electron affinities of radicals (isolated molecules, 298.15 K, ±0.6 kcal/mol)

radical: anion | electron affinity (kcal/mol)
CC(C)(C)CC=NCC[NH]: CC(C)(C)CC=NCC[NH-] | 26.1
C=C[CH]C(=O)c1cccc(C#N)c1: C=C[CH-]C(=O)c1cccc(C#N)c1 | 58.0
CN(C)COC(=O)[N]CS(C)(=O)=O: CN(C)COC(=O)[N-]CS(C)(=O)=O | 82.9
CN(C)COC(=O)N[CH]S(C)(=O)=O: CN(C)COC(=O)N[CH-]S(C)(=O)=O | 46.9
[CH2]S(=O)(=O)CNC(=O)OCN(C)C: [CH2-]S(=O)(=O)CNC(=O)OCN(C)C | 59.5